**Calculated vibrations (gas phase, harmonic)**

CCO[C@H]1CCCS[C@H]2CCC[C@@H]2C1, C12H22OS:

Harmonic vibrations (cm^-1): 46, 73, 81, 87, 101, 162, 192, 225, 239, 255, 272, 279, 304, 326, 336, 386, 433, 458, 523, 552, 572, 631, 687, 693, 742, 825, 830, 865, 880, 889, 907, 915, 934, 954, 966, 987, 1034, 1047, 1057, 1080, 1085, 1103, 1122, 1136, 1145, 1158, 1164, 1186, 1190, 1208, 1213, 1237, 1262, 1267, 1280, 1291, 1305, 1308, 1318, 1328, 1345, 1350, 1354, 1364, 1379, 1387, 1401, 1414, 1418, 1445, 1472, 1486, 1490, 1492, 1494, 1497, 1498, 1509, 1514, 1534, 2976, 2986, 3012, 3017, 3023, 3026, 3037, 3044, 3046, 3049, 3052, 3057, 3058, 3072, 3074, 3095, 3101, 3102, 3106, 3112, 3128, 3136
Zero-point energy: 204.8 kcal/mol
Entropy at 298.15 K (vibrations below 60 cm^-1 counted as 60): 500.5 J/(mol K)
Rotational constants (GHz): 0.973, 0.379, 0.296

CCO[C@H]1CCCS[C@@H]2CCC[C@H]2C1, C12H22OS:

Harmonic vibrations (cm^-1): 54, 58, 69, 89, 106, 145, 150, 193, 236, 246, 272, 282, 300, 319, 349, 377, 436, 457, 475, 544, 572, 634, 676, 764, 781, 822, 828, 842, 846, 893, 904, 922, 927, 956, 977, 988, 1029, 1042, 1062, 1075, 1082, 1109, 1136, 1148, 1149, 1155, 1163, 1176, 1191, 1214, 1232, 1247, 1258, 1277, 1280, 1296, 1302, 1307, 1326, 1331, 1338, 1341, 1352, 1360, 1393, 1397, 1404, 1413, 1414, 1445, 1475, 1485, 1489, 1492, 1492, 1498, 1505, 1509, 1521, 1535, 2981, 2991, 3011, 3023, 3027, 3031, 3033, 3035, 3039, 3043, 3048, 3048, 3066, 3069, 3072, 3083, 3089, 3095, 3104, 3120, 3128, 3134
Zero-point energy: 204.7 kcal/mol
Entropy at 298.15 K (vibrations below 60 cm^-1 counted as 60): 507.8 J/(mol K)
Rotational constants (GHz): 0.792, 0.422, 0.319